Vibrations of CN(c1csnn1)[C@H]1CC[C@H]2CCCC[C@@H]21, C12H19N3S, computed (gas phase, harmonic):

Harmonic vibrations (cm^-1): 25, 35, 53, 116, 163, 166, 194, 195, 265, 278, 300, 321, 337, 344, 407, 449, 468, 493, 500, 530, 570, 591, 620, 678, 680, 729, 775, 806, 828, 854, 871, 887, 903, 911, 944, 954, 965, 990, 1007, 1054, 1068, 1076, 1080, 1100, 1121, 1130, 1138, 1152, 1175, 1182, 1213, 1226, 1244, 1257, 1261, 1285, 1299, 1306, 1318, 1322, 1329, 1346, 1349, 1371, 1376, 1378, 1385, 1408, 1410, 1438, 1457, 1487, 1491, 1493, 1494, 1500, 1505, 1511, 1523, 1574, 2970, 2980, 2985, 3010, 3015, 3018, 3022, 3031, 3065, 3066, 3068, 3076, 3077, 3080, 3094, 3102, 3119, 3140, 3275
Zero-point energy: 8.259 eV
Entropy at 298.15 K (vibrations below 60 cm^-1 counted as 60): 499.1 J/(mol K)
Rotational constants (GHz): 0.898, 0.288, 0.249